**Bond dissociation enthalpies (computed, isolated molecules, 298.15 K, machine-learned potential, ±0.019 eV)**

O=C(O)C1CCN1

{"bond": "C-O", "radicals_formed": "O=[C]C1CCN1 + hydroxyl radical ([OH])", "bond_dissociation_enthalpy_ev": 4.743}
{"bond": "C-C", "radicals_formed": "O=[C]O + [CH]1CCN1", "bond_dissociation_enthalpy_ev": 3.906}
{"bond": "O-H", "radicals_formed": "[O]C(=O)C1CCN1 + hydrogen atom ([H])", "bond_dissociation_enthalpy_ev": 4.778}
{"bond": "C-H", "radicals_formed": "O=C(O)[C]1CCN1 + hydrogen atom ([H])", "bond_dissociation_enthalpy_ev": 3.624}
{"bond": "C-H", "radicals_formed": "O=C(O)C1[CH]CN1 + hydrogen atom ([H])", "bond_dissociation_enthalpy_ev": 4.400}
{"bond": "C-H", "radicals_formed": "O=C(O)C1C[CH]N1 + hydrogen atom ([H])", "bond_dissociation_enthalpy_ev": 4.166}
{"bond": "N-H", "radicals_formed": "O=C(O)C1CC[N]1 + hydrogen atom ([H])", "bond_dissociation_enthalpy_ev": 4.206}

O=C(O)CC1CCN1

{"bond": "C-O", "radicals_formed": "O=[C]CC1CCN1 + hydroxyl radical ([OH])", "bond_dissociation_enthalpy_ev": 4.806}
{"bond": "C-C", "radicals_formed": "O=[C]O + [CH2]C1CCN1", "bond_dissociation_enthalpy_ev": 4.108}
{"bond": "C-C", "radicals_formed": "[CH2]C(=O)O + [CH]1CCN1", "bond_dissociation_enthalpy_ev": 3.729}
{"bond": "O-H", "radicals_formed": "[O]C(=O)CC1CCN1 + hydrogen atom ([H])", "bond_dissociation_enthalpy_ev": 4.818}
{"bond": "C-H", "radicals_formed": "O=C(O)[CH]C1CCN1 + hydrogen atom ([H])", "bond_dissociation_enthalpy_ev": 4.129}
{"bond": "C-H", "radicals_formed": "O=C(O)C[C]1CCN1 + hydrogen atom ([H])", "bond_dissociation_enthalpy_ev": 4.109}
{"bond": "C-H", "radicals_formed": "O=C(O)CC1[CH]CN1 + hydrogen atom ([H])", "bond_dissociation_enthalpy_ev": 4.423}
{"bond": "C-H", "radicals_formed": "O=C(O)CC1C[CH]N1 + hydrogen atom ([H])", "bond_dissociation_enthalpy_ev": 4.174}
{"bond": "N-H", "radicals_formed": "O=C(O)CC1CC[N]1 + hydrogen atom ([H])", "bond_dissociation_enthalpy_ev": 4.189}

O=CC1CCN1

{"bond": "C-C", "radicals_formed": "formyl radical ([CH]=O) + [CH]1CCN1", "bond_dissociation_enthalpy_ev": 3.505}
{"bond": "C-H", "radicals_formed": "O=[C]C1CCN1 + hydrogen atom ([H])", "bond_dissociation_enthalpy_ev": 3.873}
{"bond": "C-H", "radicals_formed": "O=C[C]1CCN1 + hydrogen atom ([H])", "bond_dissociation_enthalpy_ev": 3.389}
{"bond": "C-H", "radicals_formed": "O=CC1[CH]CN1 + hydrogen atom ([H])", "bond_dissociation_enthalpy_ev": 4.387}
{"bond": "C-H", "radicals_formed": "O=CC1C[CH]N1 + hydrogen atom ([H])", "bond_dissociation_enthalpy_ev": 4.114}
{"bond": "N-H", "radicals_formed": "O=CC1CC[N]1 + hydrogen atom ([H])", "bond_dissociation_enthalpy_ev": 4.157}

OC1CCN1

{"bond": "C-O", "radicals_formed": "hydroxyl radical ([OH]) + [CH]1CCN1", "bond_dissociation_enthalpy_ev": 4.322}
{"bond": "O-H", "radicals_formed": "[O]C1CCN1 + hydrogen atom ([H])", "bond_dissociation_enthalpy_ev": 4.592}
{"bond": "C-H", "radicals_formed": "O[C]1CCN1 + hydrogen atom ([H])", "bond_dissociation_enthalpy_ev": 4.159}
{"bond": "C-H", "radicals_formed": "OC1[CH]CN1 + hydrogen atom ([H])", "bond_dissociation_enthalpy_ev": 4.452}
{"bond": "C-H", "radicals_formed": "OC1C[CH]N1 + hydrogen atom ([H])", "bond_dissociation_enthalpy_ev": 4.126}
{"bond": "N-H", "radicals_formed": "OC1CC[N]1 + hydrogen atom ([H])", "bond_dissociation_enthalpy_ev": 4.230}